Calculated conformers (isolated molecules, atoms numbered as in the SMILES, hydrogens last, from a machine-learned potential, ±0.1 kcal/mol)

CC(=O)[C@@H]1CCN(C)[C@H](C#C[C@@H]2C[C@@H]2[N+](=O)[O-])C1

conformer,shape,energy above the lowest (kcal/mol)
1,C1-C2-C4-C5 177°; C13-C14-N15-O16 169°; C2 on C4 equatorial; C8 on N7 equatorial; C10 on C9 equatorial,0.00
2,C1-C2-C4-C5 -55°; C13-C14-N15-O16 169°; C2 on C4 equatorial; C8 on N7 equatorial; C10 on C9 equatorial,0.13
3,C1-C2-C4-C5 -178°; C13-C14-N15-O16 169°; C2 on C4 equatorial; C8 on N7 equatorial; C10 on C9 equatorial,0.30
4,C1-C2-C4-C5 -179°; C13-C14-N15-O16 169°; C2 on C4 equatorial; C8 on N7 equatorial; C10 on C9 equatorial,0.58
5,C1-C2-C4-C5 87°; C13-C14-N15-O16 -11°; C2 on C4 equatorial; C8 on N7 equatorial; C10 on C9 equatorial,0.65

CSCN(C)C(=O)CN

conformer,shape,energy above the lowest (kcal/mol)
1,C1-S2-C3-N4 -67°; S2-C3-N4-C5 -66°; C3-N4-C6-O7 4°; N4-C6-C8-N9 179°; C6-C8-N9-H20 -62°,0.00
2,C1-S2-C3-N4 63°; S2-C3-N4-C5 63°; C3-N4-C6-O7 171°; N4-C6-C8-N9 -176°; C6-C8-N9-H20 -54°,0.98
3,C1-S2-C3-N4 67°; S2-C3-N4-C5 74°; C3-N4-C6-O7 3°; N4-C6-C8-N9 64°; C6-C8-N9-H20 -180°,1.85
4,C1-S2-C3-N4 62°; S2-C3-N4-C5 61°; C3-N4-C6-O7 168°; N4-C6-C8-N9 -168°; C6-C8-N9-H20 -135°; hydrogen bond N9-H···O7 2.09 Å,1.86
5,C1-S2-C3-N4 176°; S2-C3-N4-C5 -81°; C3-N4-C6-O7 -173°; N4-C6-C8-N9 -175°; C6-C8-N9-H20 -46°,2.21

CC(=O)CNC(=O)NCc1ccccc1

conformer,shape,energy above the lowest (kcal/mol)
1,C1-C2-C4-N5 175°; C2-C4-N5-C6 157°; C4-N5-C6-O7 10°; N5-C6-N8-C9 -168°; C6-N8-C9-C10 86°,0.00
2,C1-C2-C4-N5 172°; C2-C4-N5-C6 152°; C4-N5-C6-O7 11°; N5-C6-N8-C9 -169°; C6-N8-C9-C10 -164°,0.87
3,C1-C2-C4-N5 176°; C2-C4-N5-C6 166°; C4-N5-C6-O7 9°; N5-C6-N8-C9 -16°; C6-N8-C9-C10 77°,0.88
4,C1-C2-C4-N5 -163°; C2-C4-N5-C6 68°; C4-N5-C6-O7 16°; N5-C6-N8-C9 -13°; C6-N8-C9-C10 77°,0.99
5,C1-C2-C4-N5 -162°; C2-C4-N5-C6 75°; C4-N5-C6-O7 13°; N5-C6-N8-C9 -171°; C6-N8-C9-C10 -170°,1.49

CC(=O)O[C@@H]1CO[C@@H](C2CC2)C1

conformer,shape,energy above the lowest (kcal/mol)
1,C1-C2-O4-C5 179°; C2-O4-C5-C6 -79°; O7-C8-C9-C10 39°,0.00
2,C1-C2-O4-C5 180°; C2-O4-C5-C6 -167°; O7-C8-C9-C10 -155°,0.13
3,C1-C2-O4-C5 -180°; C2-O4-C5-C6 -167°; O7-C8-C9-C10 -84°,0.14
4,C1-C2-O4-C5 -178°; C2-O4-C5-C6 -74°; O7-C8-C9-C10 -36°,1.51
5,C1-C2-O4-C5 180°; C2-O4-C5-C6 -170°; O7-C8-C9-C10 -36°,1.64

CC(=O)O[C@@H]1CO[C@H](C2CC2)C1

conformer,shape,energy above the lowest (kcal/mol)
1,C1-C2-O4-C5 -179°; C2-O4-C5-C6 -79°; O7-C8-C9-C10 -43°,0.00
2,C1-C2-O4-C5 178°; C2-O4-C5-C6 -79°; O7-C8-C9-C10 80°,0.20
3,C1-C2-O4-C5 -179°; C2-O4-C5-C6 -168°; O7-C8-C9-C10 82°,0.44
4,C1-C2-O4-C5 179°; C2-O4-C5-C6 -169°; O7-C8-C9-C10 32°,1.16
5,C1-C2-O4-C5 180°; C2-O4-C5-C6 -169°; O7-C8-C9-C10 82°,1.37

CC[C@@H]1CC[C@@H]2C[C@]3(OC)[C@@H](C[Si](C)(C)C)OCC[C@]23C1

conformer,shape,energy above the lowest (kcal/mol)
1,C1-C2-C3-C4 -174°; C7-C8-O9-C10 168°; C8-C11-C12-Si13 176°; C11-C12-Si13-C14 40°,0.00
2,C1-C2-C3-C4 -174°; C7-C8-O9-C10 167°; C8-C11-C12-Si13 -64°; C11-C12-Si13-C14 -42°,0.43
3,C1-C2-C3-C4 -66°; C7-C8-O9-C10 167°; C8-C11-C12-Si13 -65°; C11-C12-Si13-C14 81°,0.82
4,C1-C2-C3-C4 -64°; C7-C8-O9-C10 168°; C8-C11-C12-Si13 -161°; C11-C12-Si13-C14 -58°,1.05